# Geometry, calculated (isolated molecules, Å, at the energy minimum)

17
C5H9NO2
O 0.081 -0.477 0.828
N 0.943 0.788 -0.866
H -0.548 -1.861 -1.529
H 1.267 1.671 1.045
C 0.472 -1.518 -1.359
C -0.569 2.360 0.304
C 0.494 -0.326 -0.459
H -1.783 -1.342 0.570
H 0.913 -1.234 -2.307
C 0.846 1.892 0.057
C -0.854 -1.510 1.114
H -0.454 -2.493 0.874
H -1.045 -1.450 2.180
O -1.565 1.804 -0.083
H 1.401 2.745 -0.338
H -0.636 3.292 0.895
H 1.036 -2.343 -0.925
SMILES: CO/C(C)=N\CC=O

22
C8H12OS
C 1.311 -0.623 1.456
C -1.143 -0.871 -0.628
H 2.689 0.761 -0.353
H 2.136 1.015 2.650
H -3.572 -0.244 -2.234
C 2.412 0.409 1.789
C -3.337 0.540 -1.520
C 2.072 1.131 0.467
C 0.125 -0.078 -0.824
H 1.720 -1.472 0.905
H 0.864 -0.699 -1.336
H -4.252 1.050 -1.225
H -2.654 1.261 -1.963
H 3.428 0.045 1.921
H 2.079 2.219 0.456
H -0.085 0.772 -1.481
O -1.299 -3.319 -1.000
S -2.632 -0.168 -0.013
C -1.220 -2.173 -0.828
H 0.689 -0.993 2.268
H -0.035 1.024 1.010
C 0.703 0.413 0.486
SMILES: CSC(=C=O)CC1CCC1

21
C6H12O3
C -1.409 -0.741 1.086
H -2.169 -0.201 1.649
C -0.346 0.236 0.588
C 1.149 -1.008 -2.293
H 1.389 -1.923 -2.829
H -1.404 0.762 -1.226
H -1.891 -1.249 0.252
C -0.974 1.256 -0.357
O 0.211 -1.255 -1.271
C 0.309 0.939 1.775
H 0.780 -0.223 -2.956
H -0.446 1.480 2.345
C 0.718 -0.580 -0.130
H -0.974 -1.495 1.743
H -1.770 1.791 0.162
O 2.322 -0.594 -1.636
H 1.169 -1.320 0.539
H 1.066 1.649 1.445
O 1.725 0.275 -0.634
H 0.784 0.219 2.444
H -0.238 1.982 -0.698
SMILES: CC(C)(C)[C@H]1OCOO1

17
C7H8N2
H -2.538 0.548 -0.644
H -1.824 -1.707 -0.288
C 0.232 0.788 -0.256
N 1.136 1.578 0.292
H -2.133 0.140 -2.323
H -0.821 2.164 -1.324
H 0.643 -2.151 1.367
H 2.392 -0.700 2.443
C 1.888 1.000 1.250
N -0.614 1.179 -1.281
C -1.733 0.233 -1.317
C 1.753 -0.314 1.663
C -0.003 -0.556 0.083
H -0.680 -1.643 -1.632
C -1.103 -1.075 -0.802
C 0.776 -1.122 1.062
H 2.631 1.639 1.707
SMILES: c1cnc2c(c1)CCN2

23
C10H12S
C 0.756 0.087 -3.434
C 1.429 -0.090 -2.289
C 1.360 -0.237 0.246
C -0.849 0.077 0.916
H -3.429 0.530 0.197
H -4.107 0.549 1.915
H -2.742 0.237 3.781
S -0.927 0.196 -0.807
H 3.428 0.441 -1.709
H -1.094 0.848 3.592
C -2.032 0.220 1.763
H 3.300 -0.321 -3.298
H 3.149 -1.291 -1.828
C -3.254 0.445 1.261
H 1.270 0.066 -4.384
C 2.912 -0.328 -2.282
H -0.312 0.256 -3.451
H 0.720 -0.265 2.358
H 2.417 -0.416 0.372
H -1.402 -0.881 3.497
C -1.806 0.100 3.243
C 0.441 -0.155 1.322
C 0.773 -0.067 -0.983
SMILES: C=C(C)c1ccc(C(=C)C)s1